**Isomers (calculated, gas phase, 298.15 K, ±1 kJ/mol)**

**C14H13N**

isomer	ΔH relative to the lowest isomer listed (kJ/mol)
C=C/C(=C/c1ccc(C#N)cc1)C1CC1	0
C=C/C(=C\c1ccc(C#N)cc1)C1CC1	1

**C13H16O2**

isomer	ΔH relative to the lowest isomer listed (kJ/mol)
CC(C)/C=C/c1cccc(CC(=O)O)c1	0
CC(C)/C=C\c1cccc(CC(=O)O)c1	5

**C8H14O**

isomer	ΔH relative to the lowest isomer listed (kJ/mol)
C=C/C=C/OCC(C)C	0
C=C/C=C\OCC(C)C	5